Computed geometry of NC(=O)c1ccc(N[N+](=O)[O-])cc1, C7H7N3O3 (isolated molecules, Å, at the energy minimum)

Rotational constants (GHz): 2.678, 0.360, 0.326

20
NC(=O)c1ccc(N[N+](=O)[O-])cc1 C7H7N3O3
H 0.707 1.247 2.228
C 0.512 0.771 1.278
C 0.044 -0.514 -1.153
H -0.071 -2.309 -0.012
N 0.284 1.637 -2.295
O -1.540 0.694 -3.187
C 0.326 -1.334 2.557
H -0.991 -2.776 1.905
O -0.885 2.657 -3.859
C 0.055 -1.236 0.032
N -0.284 -2.555 2.580
H 0.622 2.577 0.127
H -0.104 -1.009 -2.098
C 0.471 1.506 0.104
H -0.356 -2.989 3.483
O 0.895 -0.874 3.529
C 0.284 -0.603 1.253
C 0.234 0.863 -1.109
H 0.606 2.588 -2.200
N -0.809 1.660 -3.164